Calculated conformers (isolated molecules, atoms numbered as in the SMILES, hydrogens last, ±0.1 kcal/mol):

CC(C)[C@@H](Cc1ccco1)N=O

conformer	shape	ΔE (kcal/mol)
1	C1-C2-C4-C5 80°; C2-C4-C5-C6 -63°; C4-C5-C6-C7 124°; C2-C4-N11-O12 -121°	0.00
2	C1-C2-C4-C5 -180°; C2-C4-C5-C6 -55°; C4-C5-C6-C7 116°; C2-C4-N11-O12 131°	0.08
3	C1-C2-C4-C5 65°; C2-C4-C5-C6 -174°; C4-C5-C6-C7 -105°; C2-C4-N11-O12 128°	0.21
4	C1-C2-C4-C5 -62°; C2-C4-C5-C6 -59°; C4-C5-C6-C7 -92°; C2-C4-N11-O12 -127°	0.70
5	C1-C2-C4-C5 -49°; C2-C4-C5-C6 -168°; C4-C5-C6-C7 -108°; C2-C4-N11-O12 117°	0.72

ClCn1nnc2c1NC[C@@H]2Cl

conformer	shape	ΔE (kcal/mol)
1	Cl1-C2-N3-N4 109°	0.00
2	Cl1-C2-N3-N4 97°	0.97
3	Cl1-C2-N3-N4 -105°	1.57

CC(=O)C[C@@H]1N[C@@H]1[C@H]1CO1

conformer	shape	ΔE (kcal/mol)
1	C1-C2-C4-C5 176°; C2-C4-C5-N6 151°; N6-C7-C8-C9 4°	0.00
2	C1-C2-C4-C5 -151°; C2-C4-C5-N6 160°; N6-C7-C8-C9 168°	0.17
3	C1-C2-C4-C5 95°; C2-C4-C5-N6 -78°; N6-C7-C8-C9 125°	0.43
4	C1-C2-C4-C5 -166°; C2-C4-C5-N6 147°; N6-C7-C8-C9 -149°	0.79
5	C1-C2-C4-C5 -35°; C2-C4-C5-N6 -70°; N6-C7-C8-C9 126°	1.89